Distorted molecules: calculated positions (Å) and forces (kcal/mol/Å, ±0.2); atoms in the order of the SMILES, hydrogens last

COC(=O)N(C(=O)O)C1CC1

Energy above the relaxed shape: 23.8 kcal/mol

atom x y z Fx Fy Fz
C1 1.876 2.274 -0.389 49.3 -53.6 26.4
O2 0.953 1.257 0.071 -10.0 18.3 -2.8
C3 0.227 0.721 -0.883 -4.3 -14.0 -78.1
O4 0.386 0.997 -2.129 -6.0 -8.3 82.7
N5 -0.671 -0.253 -0.428 35.0 37.7 -3.9
C6 -1.752 -0.722 -1.257 104.4 51.4 -23.0
O7 -2.594 -1.362 -0.837 -103.6 -70.7 59.3
O8 -1.592 -0.439 -2.500 -9.3 5.1 -51.4
C9 -0.695 -0.505 0.969 -60.5 70.9 38.4
C10 0.447 -1.116 1.712 58.2 52.6 3.6
C11 -0.710 -1.868 1.415 -78.1 -107.5 18.6
H12 2.597 1.726 -1.014 -3.9 12.7 -0.3
H13 2.413 2.587 0.520 -11.8 1.4 -9.7
H14 1.456 3.060 -0.925 -24.6 25.7 -16.0
H15 -0.783 0.090 -2.688 1.4 3.6 8.4
H16 -1.341 0.250 1.606 29.7 -35.4 -35.2
H17 1.338 -1.132 1.125 10.6 -15.4 -6.7
H18 0.640 -0.676 2.682 -5.4 -7.1 1.3
H19 -1.401 -2.137 2.274 21.3 10.3 -28.0
H20 -0.735 -2.685 0.651 7.6 22.2 16.5

CC(=O)O/C(=C\N)C1CC1

Energy above the relaxed shape: 9.4 kcal/mol

atom x y z Fx Fy Fz
C1 1.577 2.600 1.005 -18.6 1.2 -27.3
C2 0.474 1.552 1.007 9.6 26.1 -4.9
O3 -0.278 1.389 1.921 -7.5 -11.4 6.2
O4 0.408 0.914 -0.181 22.0 16.1 1.6
C5 -0.475 -0.133 -0.315 4.5 -25.0 22.6
C6 -1.382 -0.023 -1.268 -12.6 -39.4 21.0
N7 -1.507 0.994 -2.127 22.0 70.7 -21.4
C8 -0.253 -1.322 0.560 14.5 26.5 -24.5
C9 -0.499 -2.636 0.011 7.9 -70.1 18.2
C10 0.957 -2.239 0.305 -21.2 34.9 -59.2
H11 2.521 2.116 0.810 7.6 -0.1 -0.7
H12 1.384 3.344 0.185 4.6 -17.2 16.4
H13 1.566 3.102 1.950 2.3 4.1 9.5
H14 -2.073 -0.836 -1.388 -2.4 -5.3 -2.8
H15 -0.973 1.848 -1.850 -17.4 -27.3 -10.3
H16 -2.433 1.224 -2.418 -7.6 0.1 -2.5
H17 -0.488 -1.182 1.572 -7.2 5.5 27.9
H18 -0.814 -2.817 -1.010 4.2 7.8 1.1
H19 -0.852 -3.450 0.702 2.3 25.3 -17.0
H20 1.587 -1.955 -0.581 -16.9 -9.0 25.4
H21 1.464 -2.619 1.139 9.7 -13.4 20.6

CC(=O)N/C=C/C=N/c1ccccc1

Energy above the relaxed shape: 202.4 kcal/mol

atom x y z Fx Fy Fz
C1 4.945 -1.161 2.930 2.1 95.1 59.1
C2 3.484 -0.499 2.655 191.1 38.9 151.9
O3 3.104 0.254 3.547 -36.7 -15.4 -31.0
N4 3.095 -0.814 1.510 -133.0 -29.2 -112.9
C5 1.696 -0.484 1.323 56.6 85.7 89.4
C6 1.145 -0.649 0.217 -41.0 -86.7 -227.8
C7 -0.094 -0.065 -0.373 -83.5 21.6 10.5
N8 -0.844 -0.368 -1.538 143.2 12.2 126.8
C9 -1.966 0.343 -1.643 -81.4 -120.9 -87.0
C10 -2.239 1.682 -1.459 294.9 -27.9 89.4
C11 -3.340 2.179 -1.596 -270.5 16.0 -97.5
C12 -4.451 1.296 -2.239 -39.5 261.0 49.1
C13 -4.251 0.072 -2.351 -1.1 -237.8 -89.4
C14 -2.994 -0.642 -2.310 3.8 243.3 89.0
H15 5.482 -0.535 3.885 -45.8 -48.3 -53.4
H16 4.542 -2.097 3.171 19.7 -45.4 14.0
H17 5.734 -1.057 2.195 -11.0 -13.9 -16.5
H18 3.532 -1.472 0.829 -9.2 21.8 32.1
H19 1.262 0.387 1.879 20.7 -31.1 14.5
H20 1.805 -1.359 -0.530 -45.6 36.8 31.2
H21 -0.688 0.705 0.472 40.6 -46.9 -55.5
H22 -1.188 2.363 -0.994 -74.3 -44.7 -35.9
H23 -3.612 3.158 -1.696 -3.6 59.7 13.9
H24 -5.515 1.959 -2.588 76.5 -56.0 27.5
H25 -5.030 -0.541 -2.893 9.0 14.7 20.1
H26 -2.803 -1.604 -2.345 18.2 -102.3 -11.6

O/C=C/O

Energy above the relaxed shape: 18.1 kcal/mol

atom x y z Fx Fy Fz
O1 -0.780 0.904 -1.345 -29.0 44.0 -124.1
C2 -0.413 0.477 -0.227 -81.8 45.3 149.8
C3 0.350 -0.462 0.126 121.1 -91.9 2.1
O4 0.744 -0.880 1.379 -42.1 30.2 35.7
H5 -0.290 0.458 -2.028 3.3 -1.7 -14.7
H6 -1.057 0.907 0.605 19.5 -4.7 -20.3
H7 1.079 -0.924 -0.552 -15.1 0.7 -5.9
H8 0.177 -0.385 2.040 24.1 -22.0 -22.6

O=C(O)C1COOC1

Energy above the relaxed shape: 65.7 kcal/mol

atom x y z Fx Fy Fz
O1 0.325 0.626 2.337 42.4 -60.0 -155.1
C2 0.778 0.224 1.103 27.8 76.0 204.0
O3 2.098 -0.139 1.031 -45.4 -5.0 -44.5
C4 0.155 0.477 -0.133 -72.2 -46.0 -140.0
C5 -1.450 0.572 -0.199 66.1 82.4 128.8
O6 -1.957 -0.660 -0.476 -41.4 0.8 23.9
O7 -1.205 -1.114 -1.562 28.5 -6.6 -31.2
C8 0.088 -1.011 -1.094 39.3 9.8 107.0
H9 2.491 -0.064 1.881 3.4 2.4 32.4
H10 0.652 1.170 -0.888 -8.4 -11.9 39.7
H11 -1.676 0.999 0.967 -1.4 -44.4 -67.9
H12 -1.652 1.462 -0.759 -19.0 -4.8 -31.2
H13 0.369 -1.712 -0.212 -20.0 6.5 -42.8
H14 0.873 -1.032 -1.810 0.2 0.6 -23.2

O=C(O)[C@@H]1CCN1

Energy above the relaxed shape: 11.8 kcal/mol

atom x y z Fx Fy Fz
O1 0.135 0.323 -2.809 0.5 -0.2 0.9
C2 0.575 0.018 -1.734 -0.7 0.4 -0.9
O3 1.883 -0.005 -1.456 0.1 -0.1 -0.1
C4 -0.301 -0.323 -0.547 -0.1 0.0 -0.5
C5 -0.756 0.880 0.314 -3.0 -2.6 1.5
C6 -0.327 0.042 1.532 -57.8 -38.3 27.9
N7 0.450 -0.839 0.620 -5.1 0.8 4.5
H8 1.942 -0.293 -0.525 0.3 0.1 0.1
H9 -1.131 -0.944 -0.881 -0.1 -0.1 0.3
H10 -1.800 1.160 0.240 0.3 0.1 -0.4
H11 -0.127 1.752 0.159 0.5 0.3 0.7
H12 -1.341 -0.568 2.088 68.2 41.7 -36.5
H13 0.271 0.528 2.298 -3.9 -3.0 2.6
H14 0.357 -1.831 0.791 0.8 0.8 -0.2